Conformers, computed (isolated molecules, atoms numbered as in the SMILES, hydrogens last, machine-learned potential, ±0.1 kcal/mol)

**NC[C@@H]1CCCC[C@@H](F)N1/C=N/O**

{"conformer": "1", "shape": "H14-N1-C2-C3 -77°; N1-C2-C3-C4 -74°; C8-N10-C11-N12 -167°; C11-N12-O13-H29 -180°", "delta_e_kcal_per_mol": 0.00}
{"conformer": "2", "shape": "H14-N1-C2-C3 50°; N1-C2-C3-C4 -173°; C8-N10-C11-N12 169°; C11-N12-O13-H29 179°", "delta_e_kcal_per_mol": 0.22}
{"conformer": "3", "shape": "H14-N1-C2-C3 62°; N1-C2-C3-C4 -180°; C8-N10-C11-N12 0°; C11-N12-O13-H29 179°", "delta_e_kcal_per_mol": 0.23}
{"conformer": "4", "shape": "H14-N1-C2-C3 60°; N1-C2-C3-C4 -176°; C8-N10-C11-N12 165°; C11-N12-O13-H29 -179°", "delta_e_kcal_per_mol": 0.53}
{"conformer": "5", "shape": "H14-N1-C2-C3 -165°; N1-C2-C3-C4 70°; C8-N10-C11-N12 169°; C11-N12-O13-H29 -176°", "delta_e_kcal_per_mol": 0.72}

**NC[C@@H]1CCCC[C@@H](F)N1/C=N\O**

{"conformer": "1", "shape": "H14-N1-C2-C3 -166°; N1-C2-C3-C4 72°; C8-N10-C11-N12 -171°; C11-N12-O13-H29 176°", "delta_e_kcal_per_mol": 0.00}
{"conformer": "2", "shape": "H14-N1-C2-C3 -73°; N1-C2-C3-C4 -61°; C8-N10-C11-N12 -170°; C11-N12-O13-H29 176°", "delta_e_kcal_per_mol": 1.22}
{"conformer": "3", "shape": "H14-N1-C2-C3 -162°; N1-C2-C3-C4 -55°; C8-N10-C11-N12 -169°; C11-N12-O13-H29 177°", "delta_e_kcal_per_mol": 1.67}
{"conformer": "4", "shape": "H14-N1-C2-C3 62°; N1-C2-C3-C4 71°; C8-N10-C11-N12 -173°; C11-N12-O13-H29 176°", "delta_e_kcal_per_mol": 1.76}
{"conformer": "5", "shape": "H14-N1-C2-C3 -54°; N1-C2-C3-C4 -169°; C8-N10-C11-N12 38°; C11-N12-O13-H29 175°", "delta_e_kcal_per_mol": 2.20}

**NC[C@@H]1CCCC[C@H](F)N1/C=N\O**

{"conformer": "1", "shape": "H14-N1-C2-C3 -70°; N1-C2-C3-C4 -173°; C8-N10-C11-N12 -4°; C11-N12-O13-H29 177°", "delta_e_kcal_per_mol": 0.00}
{"conformer": "2", "shape": "H14-N1-C2-C3 47°; N1-C2-C3-C4 -178°; C8-N10-C11-N12 167°; C11-N12-O13-H29 -178°", "delta_e_kcal_per_mol": 0.79}
{"conformer": "3", "shape": "H14-N1-C2-C3 -158°; N1-C2-C3-C4 -166°; C8-N10-C11-N12 22°; C11-N12-O13-H29 176°", "delta_e_kcal_per_mol": 1.37}
{"conformer": "4", "shape": "H14-N1-C2-C3 173°; N1-C2-C3-C4 54°; C8-N10-C11-N12 18°; C11-N12-O13-H29 176°", "delta_e_kcal_per_mol": 1.79}

**NC[C@@H]1C[C@H]2NCC[C@@]2(B(O)O)C1**

{"conformer": "1", "shape": "H14-N1-C2-C3 -70°; N1-C2-C3-C4 176°; C8-C9-B10-O11 90°; C9-B10-O11-H27 0°; C9-B10-O12-H28 176°", "delta_e_kcal_per_mol": 0.00}
{"conformer": "2", "shape": "H14-N1-C2-C3 59°; N1-C2-C3-C4 -64°; C8-C9-B10-O11 -12°; C9-B10-O11-H27 -177°; C9-B10-O12-H28 177°", "delta_e_kcal_per_mol": 1.87}
{"conformer": "3", "shape": "H14-N1-C2-C3 -67°; N1-C2-C3-C4 -63°; C8-C9-B10-O11 171°; C9-B10-O11-H27 175°; C9-B10-O12-H28 -176°", "delta_e_kcal_per_mol": 2.60}
{"conformer": "4", "shape": "H14-N1-C2-C3 -175°; N1-C2-C3-C4 -178°; C8-C9-B10-O11 -10°; C9-B10-O11-H27 -176°; C9-B10-O12-H28 177°", "delta_e_kcal_per_mol": 2.68}
{"conformer": "5", "shape": "H14-N1-C2-C3 58°; N1-C2-C3-C4 -65°; C8-C9-B10-O11 -12°; C9-B10-O11-H27 -176°; C9-B10-O12-H28 177°", "delta_e_kcal_per_mol": 3.67}

**NC[C@@H]1C[C@H]2NCC[C@]2(B(O)O)C1**

{"conformer": "1", "shape": "H14-N1-C2-C3 60°; N1-C2-C3-C4 57°; C8-C9-B10-O11 -103°; C9-B10-O11-H27 177°; C9-B10-O12-H28 4°; hydrogen bond O12-H···N6 1.87 Å", "delta_e_kcal_per_mol": 0.00}
{"conformer": "2", "shape": "H14-N1-C2-C3 59°; N1-C2-C3-C4 -68°; C8-C9-B10-O11 42°; C9-B10-O11-H27 -178°; C9-B10-O12-H28 179°", "delta_e_kcal_per_mol": 8.49}
{"conformer": "3", "shape": "H14-N1-C2-C3 -64°; N1-C2-C3-C4 -66°; C8-C9-B10-O11 -1°; C9-B10-O11-H27 179°; C9-B10-O12-H28 179°", "delta_e_kcal_per_mol": 8.64}
{"conformer": "4", "shape": "H14-N1-C2-C3 -180°; N1-C2-C3-C4 177°; C8-C9-B10-O11 43°; C9-B10-O11-H27 -178°; C9-B10-O12-H28 178°", "delta_e_kcal_per_mol": 8.88}
{"conformer": "5", "shape": "H14-N1-C2-C3 179°; N1-C2-C3-C4 -71°; C8-C9-B10-O11 -3°; C9-B10-O11-H27 179°; C9-B10-O12-H28 179°", "delta_e_kcal_per_mol": 8.93}

**CO/C=N\Cc1ccco1**

{"conformer": "1", "shape": "C1-O2-C3-N4 -180°; C3-N4-C5-C6 -180°; N4-C5-C6-C7 0°", "delta_e_kcal_per_mol": 0.00}
{"conformer": "2", "shape": "C1-O2-C3-N4 175°; C3-N4-C5-C6 -175°; N4-C5-C6-C7 -1°", "delta_e_kcal_per_mol": 0.06}
{"conformer": "3", "shape": "C1-O2-C3-N4 179°; C3-N4-C5-C6 -101°; N4-C5-C6-C7 -108°", "delta_e_kcal_per_mol": 0.80}
{"conformer": "4", "shape": "C1-O2-C3-N4 176°; C3-N4-C5-C6 -100°; N4-C5-C6-C7 -113°", "delta_e_kcal_per_mol": 0.80}